## Computed acidities (gas phase, 298.15 K, machine-learned potential, ±2 kJ/mol)

### NC=CC=CC1CC1

ion formed: atom | deprotonation enthalpy (kJ/mol)
- [NH-]C=CC=CC1CC1: N | 1516

### CS(=O)CCOc1ccccc1

- CS(=O)[CH-]COc1ccccc1: C | 1526
- [CH2-]S(=O)CCOc1ccccc1: C | 1544

### NCCOC(=O)C(O)C=O

- NCCOC(=O)[C-](O)C=O: C | 1402
- NCCOC(=O)C([O-])C=O: O | 1484
- [NH-]CCOC(=O)C(O)C=O: N | 1607

### CC(=O)Nc1cnccc1C(F)(F)F

- CC(=O)[N-]c1cnccc1C(F)(F)F: N | 1401
- [CH2-]C(=O)Nc1cnccc1C(F)(F)F: C | 1498

### CP(C)C(Nc1cc(CNc2nnns2)ccn1)c1ccns1

- CP(C)C(Nc1cc(C[N-]c2nnns2)ccn1)c1ccns1: N | 1384
- CP(C)C([N-]c1cc(CNc2nnns2)ccn1)c1ccns1: N | 1411

### CN(C)c1cccc(NC(=O)CC2CC2)c1

- CN(C)c1cccc([N-]C(=O)CC2CC2)c1: N | 1466
- CN(C)c1cccc(NC(=O)[CH-]C2CC2)c1: C | 1534

### NNC(S)C(=O)O

- NNC(S)C(=O)[O-]: O | 1389
- NNC([S-])C(=O)O: S | 1396
- NN[C-](S)C(=O)O: C | 1479

### O=C(NCc1ccccc1)OCCl

- O=C([N-]Cc1ccccc1)OCCl: N | 1454

### CC(=O)NCC(=O)CP(=O)(O)O

- CC(=O)NCC(=O)CP(=O)([O-])O: O | 1326
- CC(=O)NCC(=O)[CH-]P(=O)(O)O: C | 1374